## Reaction enthalpies from bond strengths, calculated (gas phase, 298.15 K, bond dissociation enthalpies in kJ/mol, machine-learned potential, ±2 kJ/mol)

CSCCc1cccc(N(C)C)c1 + chloromethane (CCl) → CCc1cccc(N(C)C)c1 + CSCCl: ΔH 3.3 kJ/mol
  broken: C-C in CSCCc1cccc(N(C)C)c1 296.6, C-Cl in chloromethane (CCl) 349.7
  formed: C-C in CCc1cccc(N(C)C)c1 325.0, C-Cl in CSCCl 318.0

CC(=O)Oc1cc(C(C)C)n[nH]1 + water (O) → methanol (CO) + CCc1cc(OC(C)=O)[nH]n1: ΔH 68.4 kJ/mol
  broken: C-C in CC(=O)Oc1cc(C(C)C)n[nH]1 329.1, O-H in water (O) 496.4
  formed: C-O in methanol (CO) 384.1, C-H in CCc1cc(OC(C)=O)[nH]n1 373.0